**Conformers, computed (isolated molecules, atoms numbered as in the SMILES, hydrogens last, ±0.1 kcal/mol)**

**Cc1ncc2c(C(C)C)cccc2c1C**

conformer  shape            ΔE (kcal/mol)
1          C5-C6-C7-C8 77°  0.00
2          C5-C6-C7-C8 65°  1.79

**Cc1ncc2c(C(F)F)cnnc2n1**

conformer  shape             ΔE (kcal/mol)
1          C5-C6-C7-F8 58°   0.00
2          C5-C6-C7-F8 176°  0.70

**Cc1ncc2c(NCc3csnn3)cccc2c1S(N)(=O)=O**

conformer  shape                                                                                               ΔE (kcal/mol)
1          C5-C6-N7-C8 75°; C6-N7-C8-C9 57°; N7-C8-C9-C10 -114°; C17-C18-S19-N20 -63°; C18-S19-N20-H34 -101°   0.00
2          C5-C6-N7-C8 -169°; C6-N7-C8-C9 66°; N7-C8-C9-C10 -130°; C17-C18-S19-N20 -60°; C18-S19-N20-H34 127°  0.12
3          C5-C6-N7-C8 166°; C6-N7-C8-C9 -67°; N7-C8-C9-C10 119°; C17-C18-S19-N20 61°; C18-S19-N20-H34 105°    0.14
4          C5-C6-N7-C8 75°; C6-N7-C8-C9 59°; N7-C8-C9-C10 -115°; C17-C18-S19-N20 62°; C18-S19-N20-H34 104°     0.25
5          C5-C6-N7-C8 -174°; C6-N7-C8-C9 179°; N7-C8-C9-C10 61°; C17-C18-S19-N20 61°; C18-S19-N20-H34 -125°   0.72